## Computed heats of reaction (isolated molecules, 298.15 K, ±0.5 to 1.3 kcal/mol)

| reaction | ΔH (kcal/mol) |
| --- | --- |
| CSc1nnn[nH]1 + hydrogen peroxide, OO = CS(=O)c1nnn[nH]1 + water, O | -46.5 |
| CSc1nnn[nH]1 + chlorine, ClCl = ClCSc1nnn[nH]1 + hydrogen chloride, Cl | -24.1 |
| O=C(NC1CNCCc2ccnnc2C1)c1ccc2n[nH]cc2c1 + methane, C = Cc1ccc2n[nH]cc2c1 + O=CNC1CNCCc2ccnnc2C1 | 10.9 |
| O=C(NC1CNCCc2ccnnc2C1)c1ccc2n[nH]cc2c1 + nitric acid, O[N+](=O)[O-] = O=C(NC1CNCCc2c([N+](=O)[O-])cnnc2C1)c1ccc2n[nH]cc2c1 + water, O | -21.4 |
| O=C(O)CSCS + methane, C = CCSCS + formic acid, O=CO | 8.1 |
| O=C(O)CSCS + methanol, CO = COC(=O)CSCS + water, O | -5.4 |
| CCC(=O)SCc1ccc([N+](=O)[O-])cc1 + 3 hydrogen, [H][H] = CCC(=O)SCc1ccc(N)cc1 + 2 water, O | -108.1 |
| CCC(=O)SCc1ccc([N+](=O)[O-])cc1 + methane, C = CCC(=O)SC + Cc1ccc([N+](=O)[O-])cc1 | 3.0 |
| C#CCC1C=CC(C#N)C=C1 + hydrogen chloride, Cl = C#CCC1C=CC(C#N)CC1Cl | -15.5 |
| C#CCC1C=CC(C#N)C=C1 + water, O = C#CCC1C=CC(C#N)C(O)C1 | -11.2 |
| CC(C)(C)CSC(=O)Cc1ccc(F)cc1 + hydrogen peroxide, OO = CC(C)(C)CS(=O)C(=O)Cc1ccc(F)cc1 + water, O | -40.9 |
| CC(C)(C)CSC(=O)Cc1ccc(F)cc1 + nitric acid, O[N+](=O)[O-] = CC(C)(C)CSC(=O)Cc1ccc(F)c([N+](=O)[O-])c1 + water, O | -23.2 |